Conformers, calculated (isolated molecules, atoms numbered as in the SMILES, hydrogens last, machine-learned potential, ±0.004 eV)

C#C[C@@H]1CC[C@@H]([C@H]2CO2)CC1

conformer	shape	relative energy (eV)
1	C5-C6-C7-C8 -143°; C2 on C3 equatorial; C7 on C6 equatorial	0.000
2	C5-C6-C7-C8 100°; C2 on C3 equatorial; C7 on C6 equatorial	0.038
3	C5-C6-C7-C8 -22°	0.268
4	C5-C6-C7-C8 -140°	0.277
5	C5-C6-C7-C8 -23°	0.278

COc1ccc([C@@H]2C=C[C@H](N(C)C)C=C2)cc1

conformer	shape	relative energy (eV)
1	C1-O2-C3-C4 180°; C5-C6-C7-C8 64°; C9-C10-N11-C12 165°	0.000
2	C1-O2-C3-C4 0°; C5-C6-C7-C8 -136°; C9-C10-N11-C12 -57°	0.002
3	C1-O2-C3-C4 -177°; C5-C6-C7-C8 65°; C9-C10-N11-C12 -59°	0.002
4	C1-O2-C3-C4 -2°; C5-C6-C7-C8 51°; C9-C10-N11-C12 -58°	0.004
5	C1-O2-C3-C4 0°; C5-C6-C7-C8 48°; C9-C10-N11-C12 -68°	0.012